Reaction energies, calculated (gas phase, 298.15 K, ±0.03 eV)

{"reaction": "C#CN1CC([N+](=O)[O-])CC1=O + [H][H] (hydrogen) ⇌ C=CN1CC([N+](=O)[O-])CC1=O", "delta_h_ev": -2.272}
{"reaction": "C#CN1CC([N+](=O)[O-])CC1=O + ClCl (chlorine) ⇌ C#CN1CC(Cl)([N+](=O)[O-])CC1=O + Cl (hydrogen chloride)", "delta_h_ev": -1.053}
{"reaction": "C#CN1CC([N+](=O)[O-])CC1=O + ClCl (chlorine) ⇌ C#CN1C(=O)CC([N+](=O)[O-])C1Cl + Cl (hydrogen chloride)", "delta_h_ev": -1.269}
{"reaction": "C#CN1CC([N+](=O)[O-])CC1=O + 3 [H][H] (hydrogen) ⇌ C#CN1CC(N)CC1=O + 2 O (water)", "delta_h_ev": -4.626}